Isomers (calculated, gas phase, 298.15 K)

**C14H14ClN3O3S (±1.3 kJ/mol)**

isomer: relative enthalpy (kJ/mol)
CSc1cccc(/C=C\c2nc[nH]c2Cl)c1[C@@H](CO)[N+](=O)[O-]: 5
CSc1cccc(/C=C/c2nc[nH]c2Cl)c1[C@@H](CO)[N+](=O)[O-]: 0

**C7H11F3N2O3 (±1 kJ/mol)**

O=CCN1CC[C@@H](NO)[C@@H]1OC(F)(F)F: 0
O=CCN1CC[C@@H](NO)[C@H]1OC(F)(F)F: 6

**C9H16N3O3PS (±3 kJ/mol)**

CC(=O)Nc1c(C)cn(P(C)C)c1S(N)(=O)=O: 0
C[P@@](CS(C)(=O)=O)C1(Cc2nnon2)CCC1: 399

**C13H20O3 (±1.1 kJ/mol)**

COC(=O)[C@@H]1CC[C@@H]2[C@H]3CCC[C@@H]3O[C@@H]2C1: 49
COC(=O)[C@@H]1CC[C@@H]2[C@@H]3CCC[C@@H]3O[C@@H]2C1: 0
COC(=O)[C@@H]1CC[C@@H]2[C@@H]3CCC[C@H]3O[C@H]2C1: 82
COC(=O)[C@@H]1CC[C@@H]2[C@@H]3CCC[C@@H]3O[C@H]2C1: 1

**C11H16O4 (±1 kJ/mol)**

C=C[C@@H](CC(C)=O)OC/C=C\CC(=O)O: 0
C=C[C@@H](CC(C)=O)OC/C=C/CC(=O)O: 2

**C8H13NO (±0.8 kJ/mol)**

CC(=O)C/C=N\CC1CC1: 16
CC(=O)C/C=N/CC1CC1: 0

**C7H5NO2 (±1.9 kJ/mol)**

C#C[C@@H]1Cc2ocnc2O1: 317
C#CNC(=O)c1ccoc1: 216
Oc1ccc2ocnc2c1: 0

**C14H18OS (±1.1 kJ/mol)**

COc1ccc([C@@H]2CCC=C[C@H]2SC)cc1: 2
COc1ccc([C@@H]2CCC=C[C@@H]2SC)cc1: 0